Conformers, calculated (gas phase, atoms numbered as in the SMILES, hydrogens last, machine-learned potential, ±0.4 kJ/mol)

O=C(O)NCF:

conformer	shape	energy above the lowest (kJ/mol)
1	O1-C2-O3-H7 0°; O1-C2-N4-C5 -12°; C2-N4-C5-F6 -86°	0.00
2	O1-C2-O3-H7 0°; O1-C2-N4-C5 -178°; C2-N4-C5-F6 178°	26.02
3	O1-C2-O3-H7 157°; O1-C2-N4-C5 170°; C2-N4-C5-F6 70°	30.63
4	O1-C2-O3-H7 -172°; O1-C2-N4-C5 -11°; C2-N4-C5-F6 -84°	30.76

OB(O)[C@@H]1O[C@@H]1c1ccccc1:

conformer	shape	energy above the lowest (kJ/mol)
1	H13-O1-B2-O3 1°; O1-B2-O3-H14 180°; O1-B2-C4-O5 -174°; O5-C6-C7-C8 24°	0.00
2	H13-O1-B2-O3 -180°; O1-B2-O3-H14 180°; O1-B2-C4-O5 -177°; O5-C6-C7-C8 23°	11.39
3	H13-O1-B2-O3 -2°; O1-B2-O3-H14 179°; O1-B2-C4-O5 -4°; O5-C6-C7-C8 -7°	15.00
4	H13-O1-B2-O3 -3°; O1-B2-O3-H14 1°; O1-B2-C4-O5 0°; O5-C6-C7-C8 -2°	23.47

OB(O)[C@@H]1O[C@H]1c1ccccc1:

conformer	shape	energy above the lowest (kJ/mol)
1	H13-O1-B2-O3 176°; O1-B2-O3-H14 0°; O1-B2-C4-O5 7°; O5-C6-C7-C8 20°; hydrogen bond O1-H···O5 2.25 Å	0.00
2	H13-O1-B2-O3 176°; O1-B2-O3-H14 179°; O1-B2-C4-O5 6°; O5-C6-C7-C8 -161°; hydrogen bond O1-H···O5 2.25 Å	9.22
3	H13-O1-B2-O3 2°; O1-B2-O3-H14 1°; O1-B2-C4-O5 32°; O5-C6-C7-C8 -162°	25.00

N#C[C@@H](Cc1cccs1)[N+](=O)[O-]:

conformer	shape	energy above the lowest (kJ/mol)
1	C2-C3-C4-C5 63°; C3-C4-C5-C6 -82°; C2-C3-N10-O11 175°	0.00
2	C2-C3-C4-C5 -64°; C3-C4-C5-C6 89°; C2-C3-N10-O11 149°	0.27
3	C2-C3-C4-C5 -178°; C3-C4-C5-C6 87°; C2-C3-N10-O11 114°	0.88
4	C2-C3-C4-C5 -68°; C3-C4-C5-C6 -88°; C2-C3-N10-O11 144°	2.88

FC(F)(F)Oc1cc(CCC2CC2)ncn1:

conformer	shape	energy above the lowest (kJ/mol)
1	F1-C2-O5-C6 62°; C2-O5-C6-C7 180°; C7-C8-C9-C10 110°; C8-C9-C10-C11 -63°; C9-C10-C11-C12 158°	0.00
2	F1-C2-O5-C6 179°; C2-O5-C6-C7 -178°; C7-C8-C9-C10 -103°; C8-C9-C10-C11 64°; C9-C10-C11-C12 80°	1.28
3	F1-C2-O5-C6 180°; C2-O5-C6-C7 -180°; C7-C8-C9-C10 106°; C8-C9-C10-C11 176°; C9-C10-C11-C12 -152°	1.82
4	F1-C2-O5-C6 60°; C2-O5-C6-C7 -177°; C7-C8-C9-C10 104°; C8-C9-C10-C11 179°; C9-C10-C11-C12 82°	2.26

COCC(O)O:

conformer	shape	energy above the lowest (kJ/mol)
1	C1-O2-C3-C4 -94°; O2-C3-C4-O5 -47°; C3-C4-O5-H13 40°; C3-C4-O6-H14 -170°; hydrogen bond O5-H···O2 2.17 Å	0.00
2	C1-O2-C3-C4 -180°; O2-C3-C4-O5 -62°; C3-C4-O5-H13 46°; C3-C4-O6-H14 -47°	0.69
3	C1-O2-C3-C4 180°; O2-C3-C4-O5 75°; C3-C4-O5-H13 -170°; C3-C4-O6-H14 44°; hydrogen bond O6-H···O2 2.14 Å	1.18
4	C1-O2-C3-C4 -177°; O2-C3-C4-O5 175°; C3-C4-O5-H13 -176°; C3-C4-O6-H14 -46°; hydrogen bond O6-H···O2 2.23 Å	6.04
5	C1-O2-C3-C4 178°; O2-C3-C4-O5 -70°; C3-C4-O5-H13 171°; C3-C4-O6-H14 67°	9.35